# Conformers (calculated, gas phase, atoms numbered as in the SMILES, hydrogens last, ±0.004 eV)

## CC(=O)O/C=C/C=C/C=C\C#N

conformer: shape, relative energy (eV)
1: C1-C2-O4-C5 -180°; C2-O4-C5-C6 180°; C5-C6-C7-C8 -180°; C7-C8-C9-C10 180°, 0.000
2: C1-C2-O4-C5 -177°; C2-O4-C5-C6 -173°; C5-C6-C7-C8 28°; C7-C8-C9-C10 -180°, 0.152
3: C1-C2-O4-C5 -179°; C2-O4-C5-C6 10°; C5-C6-C7-C8 -179°; C7-C8-C9-C10 -179°, 0.153
4: C1-C2-O4-C5 -179°; C2-O4-C5-C6 6°; C5-C6-C7-C8 -180°; C7-C8-C9-C10 4°, 0.272
5: C1-C2-O4-C5 -178°; C2-O4-C5-C6 0°; C5-C6-C7-C8 -32°; C7-C8-C9-C10 -178°, 0.279

## CC(=O)O/C=C/C=C\C=C/C#N

1: C1-C2-O4-C5 -180°; C2-O4-C5-C6 -179°; C5-C6-C7-C8 -180°; C7-C8-C9-C10 180°, 0.000
2: C1-C2-O4-C5 180°; C2-O4-C5-C6 1°; C5-C6-C7-C8 180°; C7-C8-C9-C10 -180°, 0.122
3: C1-C2-O4-C5 176°; C2-O4-C5-C6 169°; C5-C6-C7-C8 39°; C7-C8-C9-C10 -172°, 0.133
4: C1-C2-O4-C5 177°; C2-O4-C5-C6 178°; C5-C6-C7-C8 -178°; C7-C8-C9-C10 48°, 0.175

## CC(=O)O/C=C/C=C\C=C\C#N

1: C1-C2-O4-C5 -180°; C2-O4-C5-C6 -180°; C5-C6-C7-C8 -180°; C7-C8-C9-C10 -180°, 0.000
2: C1-C2-O4-C5 179°; C2-O4-C5-C6 -4°; C5-C6-C7-C8 180°; C7-C8-C9-C10 -180°, 0.136
3: C1-C2-O4-C5 179°; C2-O4-C5-C6 177°; C5-C6-C7-C8 -41°; C7-C8-C9-C10 173°, 0.148
4: C1-C2-O4-C5 180°; C2-O4-C5-C6 179°; C5-C6-C7-C8 -176°; C7-C8-C9-C10 38°, 0.151

## C=C[C@@H](OC(=O)Cc1ccncc1)C(C)(C)C

1: C1-C2-C3-O4 127°; C2-C3-O4-C5 -127°; C3-O4-C5-O6 3°; O4-C5-C7-C8 70°; C5-C7-C8-C9 85°, 0.000
2: C1-C2-C3-O4 121°; C2-C3-O4-C5 -113°; C3-O4-C5-O6 3°; O4-C5-C7-C8 73°; C5-C7-C8-C9 80°, 0.001
3: C1-C2-C3-O4 118°; C2-C3-O4-C5 -91°; C3-O4-C5-O6 1°; O4-C5-C7-C8 75°; C5-C7-C8-C9 82°, 0.007
4: C1-C2-C3-O4 -4°; C2-C3-O4-C5 -125°; C3-O4-C5-O6 3°; O4-C5-C7-C8 70°; C5-C7-C8-C9 84°, 0.008

## N#CC[C@@H]1CC[C@@H](C2CC2)C1=O

1: C2-C3-C4-C5 53°; C6-C7-C8-C9 -156°, 0.000
2: C2-C3-C4-C5 -64°; C6-C7-C8-C9 -157°, 0.002
3: C2-C3-C4-C5 -64°; C6-C7-C8-C9 86°, 0.010
4: C2-C3-C4-C5 -64°; C6-C7-C8-C9 -32°, 0.014
5: C2-C3-C4-C5 52°; C6-C7-C8-C9 88°, 0.019

## N#CC[C@@H]1CC[C@H](C2CC2)C1=O

1: C2-C3-C4-C5 53°; C6-C7-C8-C9 161°, 0.000
2: C2-C3-C4-C5 -64°; C6-C7-C8-C9 163°, 0.020
3: C2-C3-C4-C5 -64°; C6-C7-C8-C9 50°, 0.028
4: C2-C3-C4-C5 -64°; C6-C7-C8-C9 -90°, 0.030
5: C2-C3-C4-C5 49°; C6-C7-C8-C9 -87°, 0.030